# Computed isomers (isolated molecules, 298.15 K)

## C16H24N2O3 (±0.04 eV)

isomer	enthalpy above the lowest of these (eV)
CC(C)(C)c1cccc(NC(=O)[C@]2(CO)CCOCN2)c1	0.000
CC(C)c1ccc([N+](=O)[O-])c(OCC2(CN)CCCC2)c1	3.090

## C9H13NO2 (±0.02 eV)

isomer	enthalpy above the lowest of these (eV)
CC(O)(O)Cc1ccc(N)cc1	0.000
C[C@H](O)[C@@H](O)c1ccc(N)cc1	0.406
CO[C@](C)(O)c1ccc(N)cc1	0.588
CO[C@](C)(O)Cc1ccncc1	0.813
N#CCCC(=O)[C@H](O)C1CCC1	1.627
N#CC[C@H](O)C(=O)CC1CCC1	1.683

## C10H17ClN6S (±0.012 eV)

isomer	enthalpy above the lowest of these (eV)
NN[C@H]1CNC[C@@H](Cl)[C@@H](CSc2cnncn2)C1	0.000
NN[C@H]1CNC[C@H](Cl)[C@H](CSc2cnncn2)C1	0.031
NN[C@H]1CNC[C@H](Cl)[C@@H](CSc2cnncn2)C1	0.062
NN[C@H]1CNC[C@@H](Cl)[C@H](CSc2cnncn2)C1	0.127